**Computed bond lengths and angles (gas phase, atoms numbered as in the SMILES, hydrogens last)**

Nc1ccc(C2=C[C@@H]2c2cccs2)cc1:

bond     length (Å)
N1-C2    1.392
C2:C3    1.397
C3:C4    1.385
C4:C5    1.396
C5-C6    1.439
C6=C7    1.301
C7-C8    1.505
C8-C9    1.480
C9:C10   1.368
C10:C11  1.424
C11:C12  1.364
C12:S13  1.715
C5:C14   1.399
C14:C15  1.383
C15:C2   1.400
C8-C6    1.504
S13:C9   1.725
N1-H16   1.006
N1-H17   1.006
C3-H18   1.082
C4-H19   1.082
C7-H20   1.074
C8-H21   1.088
C10-H22  1.080
C11-H23  1.079
C12-H24  1.077
C14-H25  1.082
C15-H26  1.082

angle      value (degrees)
N1-C2-C3   120.6
N1-C2-C15  120.4
C3-C2-C15  118.9
C2-C3-C4   120.4
C3-C4-C5   120.9
C4-C5-C6   119.8
C4-C5-C14  118.6
C6-C5-C14  121.6
C5-C6-C7   153.6
C5-C6-C8   141.8
C7-C6-C8   64.4
C6-C7-C8   64.3
C7-C8-C9   121.2
C7-C8-C6   51.2

COC(=O)NNc1nnc2c(n1)[C@@H](Cl)OCC2:

bond      length (Å)
C1-O2     1.433
O2-C3     1.336
C3=O4     1.202
C3-N5     1.386
N5-N6     1.383
N6-C7     1.380
C7:N8     1.340
N8:N9     1.319
N9:C10    1.334
C10:C11   1.393
C11:N12   1.321
C11-C13   1.504
C13-Cl14  1.821
C13-O15   1.373
O15-C16   1.433
C16-C17   1.516
N12:C7    1.331
C17-C10   1.498
C1-H18    1.087
C1-H19    1.086
C1-H20    1.083
N5-H21    1.006
N6-H22    1.007
C13-H23   1.085
C16-H24   1.092
C16-H25   1.085
C17-H26   1.091
C17-H27   1.089

angle        value (degrees)
C1-O2-C3     113.7
O2-C3-O4     126.0
O2-C3-N5     109.4
O4-C3-N5     124.5
C3-N5-N6     116.9
N5-N6-C7     118.1
N6-C7-N8     115.0
N6-C7-N12    118.0
N8-C7-N12    126.9
C7-N8-N9     117.8
N8-N9-C10    119.3
N9-C10-C11   120.1
N9-C10-C17   119.1
C11-C10-C17  120.8

C(=N/[C@@H]1CCCN1)/c1ccccc1:

bond     length (Å)
C1=N2    1.274
N2-C3    1.461
C3-C4    1.543
C4-C5    1.541
C5-C6    1.524
C6-N7    1.463
C1-C8    1.482
C8:C9    1.397
C9:C10   1.390
C10:C11  1.390
C11:C12  1.391
C12:C13  1.388
N7-C3    1.454
C13:C8   1.398
C1-H14   1.090
C3-H15   1.091
C4-H16   1.089
C4-H17   1.089
C5-H18   1.088
C5-H19   1.088
C6-H20   1.095
C6-H21   1.088
N7-H22   1.012
C9-H23   1.080
C10-H24  1.081
C11-H25  1.081
C12-H26  1.081
C13-H27  1.083

angle       value (degrees)
N2-C1-C8    130.4
C1-N2-C3    121.4
N2-C3-C4    110.0
N2-C3-N7    109.7
C4-C3-N7    103.4
C3-C4-C5    105.1
C4-C5-C6    103.5
C5-C6-N7    101.4
C6-N7-C3    105.6
C1-C8-C9    123.7
C1-C8-C13   117.5
C9-C8-C13   118.8
C8-C9-C10   120.3
C9-C10-C11  120.3

C(=N\[C@@H]1CCCN1)/c1ccccc1:

bond     length (Å)
C1=N2    1.272
N2-C3    1.461
C3-C4    1.540
C4-C5    1.541
C5-C6    1.524
C6-N7    1.463
C1-C8    1.469
C8:C9    1.394
C9:C10   1.391
C10:C11  1.389
C11:C12  1.395
C12:C13  1.386
N7-C3    1.451
C13:C8   1.398
C1-H14   1.098
C3-H15   1.096
C4-H16   1.088
C4-H17   1.088
C5-H18   1.088
C5-H19   1.088
C6-H20   1.088
C6-H21   1.095
N7-H22   1.012
C9-H23   1.083
C10-H24  1.081
C11-H25  1.081
C12-H26  1.081
C13-H27  1.081

angle       value (degrees)
N2-C1-C8    122.8
C1-N2-C3    116.8
N2-C3-C4    109.6
N2-C3-N7    111.0
C4-C3-N7    103.7
C3-C4-C5    105.2
C4-C5-C6    103.6
C5-C6-N7    101.5
C6-N7-C3    106.1
C1-C8-C9    119.3
C1-C8-C13   121.2
C9-C8-C13   119.5
C8-C9-C10   120.5
C9-C10-C11  119.8

OB(O)CC[C@@H](Br)[C@@H]1CO1:

bond    length (Å)
O1-B2   1.364
B2-O3   1.362
B2-C4   1.582
C4-C5   1.540
C5-C6   1.519
C6-Br7  1.958
C6-C8   1.499
C8-C9   1.457
C9-O10  1.439
O10-C8  1.441
O1-H11  0.960
O3-H12  0.967
C4-H13  1.090
C4-H14  1.092
C5-H15  1.092
C5-H16  1.090
C6-H17  1.088
C8-H18  1.084
C9-H19  1.081
C9-H20  1.082

angle      value (degrees)
O1-B2-O3   118.3
O1-B2-C4   118.4
O3-B2-C4   123.2
B2-C4-C5   113.6
C4-C5-C6   112.8
C5-C6-Br7  109.5
C5-C6-C8   114.2
Br7-C6-C8  106.3
C6-C8-C9   120.7
C6-C8-O10  115.5
C9-C8-O10  59.6
C8-C9-O10  59.7
C9-O10-C8  60.8

CC[C@@H]1CC[C@@H](NC(C)=O)OC1:

bond     length (Å)
C1-C2    1.523
C2-C3    1.525
C3-C4    1.526
C4-C5    1.524
C5-C6    1.517
C6-N7    1.441
N7-C8    1.355
C8-C9    1.508
C8=O10   1.220
C6-O11   1.412
O11-C12  1.420
C12-C3   1.521
C1-H13   1.089
C1-H14   1.090
C1-H15   1.089
C2-H16   1.093
C2-H17   1.094
C3-H18   1.096
C4-H19   1.096
C4-H20   1.090
C5-H21   1.092
C5-H22   1.089
C6-H23   1.097
N7-H24   1.004
C9-H25   1.088
C9-H26   1.088
C9-H27   1.087
C12-H28  1.088
C12-H29  1.099

angle       value (degrees)
C1-C2-C3    113.6
C2-C3-C4    113.2
C2-C3-C12   109.9
C4-C3-C12   108.9
C3-C4-C5    110.5
C4-C5-C6    109.8
C5-C6-N7    112.9
C5-C6-O11   111.2
N7-C6-O11   104.5
C6-N7-C8    121.7
N7-C8-C9    115.9
N7-C8-O10   121.9
C9-C8-O10   122.2
C6-O11-C12  111.5